Computed tautomers (gas phase, 298.15 K, ±1.5 kJ/mol)

| tautomer A | tautomer B | ΔH (A to B) (kJ/mol) | ΔG (A to B) (kJ/mol) |
| --- | --- | --- | --- |
| CSc1ccc(N)o1 | CSC1=CCC(=N)O1 | 16.2 | 17.1 |
| CSc1ccc(O)o1 | CSC1=CCC(=O)O1 | -48.3 | -47.6 |